Conformers, computed (gas phase, atoms numbered as in the SMILES, hydrogens last, from a machine-learned potential, ±0.1 kcal/mol)

C=C(O)CO/C=C/CO:

{"conformer": "1", "shape": "C1-C2-O3-H12 -169°; C1-C2-C4-O5 145°; C2-C4-O5-C6 -76°; C4-O5-C6-C7 1°; C6-C7-C8-O9 -118°", "energy_above_the_lowest_kcal_per_mol": 0.00}
{"conformer": "2", "shape": "C1-C2-O3-H12 -1°; C1-C2-C4-O5 -1°; C2-C4-O5-C6 180°; C4-O5-C6-C7 -1°; C6-C7-C8-O9 -117°", "energy_above_the_lowest_kcal_per_mol": 0.25}
{"conformer": "3", "shape": "C1-C2-O3-H12 165°; C1-C2-C4-O5 -138°; C2-C4-O5-C6 70°; C4-O5-C6-C7 -165°; C6-C7-C8-O9 -116°", "energy_above_the_lowest_kcal_per_mol": 0.92}
{"conformer": "4", "shape": "C1-C2-O3-H12 166°; C1-C2-C4-O5 -138°; C2-C4-O5-C6 71°; C4-O5-C6-C7 174°; C6-C7-C8-O9 116°", "energy_above_the_lowest_kcal_per_mol": 1.05}
{"conformer": "5", "shape": "C1-C2-O3-H12 162°; C1-C2-C4-O5 -139°; C2-C4-O5-C6 -175°; C4-O5-C6-C7 -3°; C6-C7-C8-O9 -110°", "energy_above_the_lowest_kcal_per_mol": 1.31}

C=C(O)CO/C=C/Cc1ccccc1:

{"conformer": "1", "shape": "C1-C2-O3-H17 -162°; C1-C2-C4-O5 140°; C2-C4-O5-C6 175°; C4-O5-C6-C7 3°; C6-C7-C8-C9 -120°", "energy_above_the_lowest_kcal_per_mol": 0.00}
{"conformer": "2", "shape": "C1-C2-O3-H17 162°; C1-C2-C4-O5 -140°; C2-C4-O5-C6 -175°; C4-O5-C6-C7 -3°; C6-C7-C8-C9 -119°", "energy_above_the_lowest_kcal_per_mol": 0.03}
{"conformer": "3", "shape": "C1-C2-O3-H17 -169°; C1-C2-C4-O5 147°; C2-C4-O5-C6 -76°; C4-O5-C6-C7 3°; C6-C7-C8-C9 -3°", "energy_above_the_lowest_kcal_per_mol": 0.26}
{"conformer": "4", "shape": "C1-C2-O3-H17 0°; C1-C2-C4-O5 -1°; C2-C4-O5-C6 179°; C4-O5-C6-C7 0°; C6-C7-C8-C9 -120°", "energy_above_the_lowest_kcal_per_mol": 0.62}

C=C(O)CO/C=C/Cl:

{"conformer": "1", "shape": "C1-C2-O3-H11 -168°; C1-C2-C4-O5 144°; C2-C4-O5-C6 -76°; C4-O5-C6-C7 4°", "energy_above_the_lowest_kcal_per_mol": 0.00}
{"conformer": "2", "shape": "C1-C2-O3-H11 161°; C1-C2-C4-O5 -138°; C2-C4-O5-C6 -176°; C4-O5-C6-C7 -2°", "energy_above_the_lowest_kcal_per_mol": 0.05}
{"conformer": "3", "shape": "C1-C2-O3-H11 0°; C1-C2-C4-O5 0°; C2-C4-O5-C6 -180°; C4-O5-C6-C7 0°", "energy_above_the_lowest_kcal_per_mol": 0.25}
{"conformer": "4", "shape": "C1-C2-O3-H11 -3°; C1-C2-C4-O5 -10°; C2-C4-O5-C6 -81°; C4-O5-C6-C7 7°", "energy_above_the_lowest_kcal_per_mol": 0.73}
{"conformer": "5", "shape": "C1-C2-O3-H11 4°; C1-C2-C4-O5 -114°; C2-C4-O5-C6 -178°; C4-O5-C6-C7 -1°", "energy_above_the_lowest_kcal_per_mol": 1.05}

C=C(O)CO/C=C\Cl:

{"conformer": "1", "shape": "C1-C2-O3-H11 -166°; C1-C2-C4-O5 137°; C2-C4-O5-C6 -69°; C4-O5-C6-C7 -173°", "energy_above_the_lowest_kcal_per_mol": 0.00}
{"conformer": "2", "shape": "C1-C2-O3-H11 -2°; C1-C2-C4-O5 -4°; C2-C4-O5-C6 -79°; C4-O5-C6-C7 168°", "energy_above_the_lowest_kcal_per_mol": 0.50}
{"conformer": "3", "shape": "C1-C2-O3-H11 -161°; C1-C2-C4-O5 140°; C2-C4-O5-C6 176°; C4-O5-C6-C7 -164°", "energy_above_the_lowest_kcal_per_mol": 0.81}
{"conformer": "4", "shape": "C1-C2-O3-H11 1°; C1-C2-C4-O5 1°; C2-C4-O5-C6 -175°; C4-O5-C6-C7 -174°", "energy_above_the_lowest_kcal_per_mol": 1.29}
{"conformer": "5", "shape": "C1-C2-O3-H11 6°; C1-C2-C4-O5 -113°; C2-C4-O5-C6 -84°; C4-O5-C6-C7 177°", "energy_above_the_lowest_kcal_per_mol": 1.39}